Distorted molecules: computed positions (bohr) and forces (hartree/bohr, ±0.00018); atoms in the order of the SMILES, hydrogens last

O=C(O)CC(=O)O/N=C/C1CCC1

Energy above the relaxed shape: 0.0183 hartree

atom  x (bohr)  y (bohr)  z (bohr)  Fx (hartree/bohr)  Fy (hartree/bohr)  Fz (hartree/bohr)
O1    4.627     -2.015    1.829     -0.0267            0.0016             0.0142
C2    3.092     -1.319    3.396     0.0378             0.0044             -0.0014
O3    3.223     1.074     4.354     -0.0608            -0.0444            0.0308
C4    1.214     -2.967    4.812     0.0070             0.0112             -0.0132
C5    -1.045    -1.527    5.663     -0.0534            0.0161             0.0460
O6    -1.811    -1.386    7.840     0.0242             -0.0073            -0.0315
O7    -2.618    -0.326    3.938     0.0250             -0.0147            -0.0049
N8    -1.568    -0.629    1.499     -0.0329            0.0313             -0.0443
C9    -2.963    0.599     -0.188    0.0180             -0.0184            0.0617
C10   -2.177    0.715     -2.818    -0.0358            -0.0403            -0.0227
C11   0.184     -0.719    -3.756    0.0012             0.0206             0.0129
C12   0.628     1.530     -5.545    -0.0004            0.0026             -0.0083
C13   -1.143    3.134     -3.863    0.0142             0.0265             0.0006
H14   4.477     1.887     3.514     0.0500             0.0310             -0.0341
H15   2.076     -3.731    6.511     0.0026             0.0009             -0.0010
H16   0.701     -4.467    3.525     -0.0024            -0.0038            -0.0006
H17   -4.658    1.613     0.506     0.0100             -0.0054            -0.0059
H18   -3.860    0.074     -4.004    0.0183             0.0093             0.0124
H19   -0.053    -2.551    -4.534    -0.0034            -0.0152            -0.0069
H20   1.562     -0.782    -2.249    0.0061             -0.0013            0.0018
H21   2.540     2.194     -5.844    0.0027             0.0006             0.0021
H22   -0.207    1.178     -7.395    -0.0016            0.0006             0.0010
H23   -0.065    4.113     -2.353    -0.0048            -0.0028            -0.0109
H24   -2.466    4.458     -4.750    0.0049             -0.0031            0.0024

COc1ccc([C@@H]2CC[C@@H](SC)C2=O)cc1

Energy above the relaxed shape: 0.4315 hartree

atom  x (bohr)  y (bohr)  z (bohr)  Fx (hartree/bohr)  Fy (hartree/bohr)  Fz (hartree/bohr)
C1    -0.732    -6.305    -7.953    0.0130             0.0891             -0.0519
O2    -0.424    -6.614    -5.500    -0.0112            -0.0820            0.0366
C3    0.029     -4.767    -4.052    0.0122             0.0640             0.1261
C4    -0.135    -5.314    -1.123    0.0291             0.1797             -0.2256
C5    0.774     -3.362    0.189     -0.0443            -0.2600            0.1444
C6    0.967     -1.236    -0.346    0.0927             0.3837             -0.1480
C7    1.952     1.494     1.105     -0.0536            -0.1104            0.0704
C8    2.562     0.570     4.469     -0.1028            0.0667             -0.0934
C9    -0.687    0.699     5.336     0.1662             0.0777             0.0470
C10   -1.327    2.882     3.836     -0.1255            0.0527             0.0554
S11   -0.170    5.850     5.497     0.0150             -0.0257            -0.0176
C12   -1.702    8.088     3.622     -0.0285            0.0945             -0.0287
C13   -0.441    2.964     1.144     0.0524             -0.0247            0.0835
O14   -1.167    4.480     -0.266    -0.0346            0.0438             -0.0748
C15   1.209     -0.545    -3.097    -0.0266            -0.1063            0.1616
C16   0.723     -2.114    -4.812    -0.0189            -0.1469            -0.1186
H17   1.000     -5.321    -8.624    -0.0056            -0.0160            -0.0140
H18   -1.201    -7.919    -8.964    -0.0041            -0.0321            -0.0106
H19   -2.162    -4.813    -8.209    -0.0056            -0.0076            -0.0086
H20   -0.302    -6.938    -0.652    -0.0245            -0.2019            0.0645
H21   0.805     -3.800    2.091     0.0086             -0.0114            0.0495
H22   3.523     2.326     0.387     0.0428             0.0195             -0.0315
H23   2.837     -1.226    4.111     0.0344             -0.0893            -0.0031
H24   4.014     1.828     4.950     0.0106             0.0133             0.0248
H25   -1.480    -0.891    4.921     -0.0465            -0.0971            -0.0290
H26   0.005     0.754     7.333     -0.0365            0.0137             -0.0069
H27   -3.755    3.220     4.260     0.0643             -0.0074            -0.0281
H28   -1.358    10.328    4.498     -0.0021            -0.0684            -0.0231
H29   -3.744    7.878     3.878     0.0004             -0.0018            0.0023
H30   -1.592    8.298     1.362     0.0161             -0.0128            0.0548
H31   1.307     1.153     -3.271    0.0268             0.2004             -0.0370
H32   1.164     -1.826    -6.895    -0.0137            0.0032             0.0295